## Calculated bond strengths of methylcyclopropane, CC1CC1 (gas phase, 298.15 K, machine-learned potential, ±1.6 kJ/mol)

bond: radicals formed | bond dissociation enthalpy (kJ/mol)
- C-C: methyl radical, [CH3] + [CH]1CC1 | 412
- C-H: [CH2]C1CC1 + hydrogen atom, [H] | 412
- C-H: C[C]1CC1 + hydrogen atom, [H] | 443
- C-H: CC1[CH]C1 + hydrogen atom, [H] | 455